## Conformers (calculated, gas phase, atoms numbered as in the SMILES, hydrogens last, from a machine-learned potential, ±0.1 kcal/mol)

### N#C[C@@H](CC=O)C(F)F

{"conformer": "1", "shape": "C2-C3-C4-C5 -168°; C3-C4-C5-O6 1°; C2-C3-C7-F8 -64°", "delta_e_kcal_per_mol": 0.00}
{"conformer": "2", "shape": "C2-C3-C4-C5 -74°; C3-C4-C5-O6 -8°; C2-C3-C7-F8 -70°", "delta_e_kcal_per_mol": 0.01}
{"conformer": "3", "shape": "C2-C3-C4-C5 64°; C3-C4-C5-O6 6°; C2-C3-C7-F8 69°", "delta_e_kcal_per_mol": 0.41}
{"conformer": "4", "shape": "C2-C3-C4-C5 -147°; C3-C4-C5-O6 13°; C2-C3-C7-F8 -179°", "delta_e_kcal_per_mol": 0.75}
{"conformer": "5", "shape": "C2-C3-C4-C5 -71°; C3-C4-C5-O6 -7°; C2-C3-C7-F8 180°", "delta_e_kcal_per_mol": 0.79}

### N#C[C@@H](CC=O)C1CC1

{"conformer": "1", "shape": "C2-C3-C4-C5 -166°; C3-C4-C5-O6 6°; C2-C3-C7-C8 30°", "delta_e_kcal_per_mol": 0.00}
{"conformer": "2", "shape": "C2-C3-C4-C5 -157°; C3-C4-C5-O6 14°; C2-C3-C7-C8 81°", "delta_e_kcal_per_mol": 0.66}
{"conformer": "3", "shape": "C2-C3-C4-C5 -69°; C3-C4-C5-O6 -8°; C2-C3-C7-C8 31°", "delta_e_kcal_per_mol": 0.95}
{"conformer": "4", "shape": "C2-C3-C4-C5 63°; C3-C4-C5-O6 1°; C2-C3-C7-C8 83°", "delta_e_kcal_per_mol": 1.82}
{"conformer": "5", "shape": "C2-C3-C4-C5 -59°; C3-C4-C5-O6 -118°; C2-C3-C7-C8 33°", "delta_e_kcal_per_mol": 1.88}

### N#C[C@@H](CC=O)c1ccc(N)cc1

{"conformer": "1", "shape": "C2-C3-C4-C5 -162°; C3-C4-C5-O6 14°; C2-C3-C7-C8 138°; C9-C10-N11-H20 -26°", "delta_e_kcal_per_mol": 0.00}
{"conformer": "2", "shape": "C2-C3-C4-C5 -69°; C3-C4-C5-O6 -9°; C2-C3-C7-C8 150°; C9-C10-N11-H20 -27°", "delta_e_kcal_per_mol": 0.68}
{"conformer": "3", "shape": "C2-C3-C4-C5 -60°; C3-C4-C5-O6 -119°; C2-C3-C7-C8 -35°; C9-C10-N11-H20 27°", "delta_e_kcal_per_mol": 1.74}
{"conformer": "4", "shape": "C2-C3-C4-C5 66°; C3-C4-C5-O6 140°; C2-C3-C7-C8 -21°; C9-C10-N11-H20 -156°", "delta_e_kcal_per_mol": 1.75}
{"conformer": "5", "shape": "C2-C3-C4-C5 66°; C3-C4-C5-O6 140°; C2-C3-C7-C8 159°; C9-C10-N11-H20 -27°", "delta_e_kcal_per_mol": 1.88}

### N#C[C@@H](CCC(=O)O)C1CC1

{"conformer": "1", "shape": "C2-C3-C4-C5 -61°; C3-C4-C5-C6 -69°; C4-C5-C6-O7 -2°; C5-C6-O8-H17 180°; C2-C3-C9-C10 83°", "delta_e_kcal_per_mol": 0.00}
{"conformer": "2", "shape": "C2-C3-C4-C5 -59°; C3-C4-C5-C6 -69°; C4-C5-C6-O7 -4°; C5-C6-O8-H17 179°; C2-C3-C9-C10 -41°", "delta_e_kcal_per_mol": 0.16}
{"conformer": "3", "shape": "C2-C3-C4-C5 65°; C3-C4-C5-C6 83°; C4-C5-C6-O7 23°; C5-C6-O8-H17 -176°; C2-C3-C9-C10 -33°", "delta_e_kcal_per_mol": 0.90}
{"conformer": "4", "shape": "C2-C3-C4-C5 -59°; C3-C4-C5-C6 -178°; C4-C5-C6-O7 -2°; C5-C6-O8-H17 180°; C2-C3-C9-C10 83°", "delta_e_kcal_per_mol": 1.35}
{"conformer": "5", "shape": "C2-C3-C4-C5 61°; C3-C4-C5-C6 -180°; C4-C5-C6-O7 0°; C5-C6-O8-H17 -180°; C2-C3-C9-C10 -33°", "delta_e_kcal_per_mol": 1.39}

### N#C[C@@H](CCC(=O)O)Cc1ccccc1

{"conformer": "1", "shape": "C2-C3-C4-C5 -60°; C3-C4-C5-C6 -69°; C4-C5-C6-O7 -4°; C5-C6-O8-H21 180°; C2-C3-C9-C10 -68°", "delta_e_kcal_per_mol": 0.00}
{"conformer": "2", "shape": "C2-C3-C4-C5 -60°; C3-C4-C5-C6 -69°; C4-C5-C6-O7 -4°; C5-C6-O8-H21 180°; C2-C3-C9-C10 63°", "delta_e_kcal_per_mol": 0.09}
{"conformer": "3", "shape": "C2-C3-C4-C5 -58°; C3-C4-C5-C6 -67°; C4-C5-C6-O7 0°; C5-C6-O8-H21 -180°; C2-C3-C9-C10 177°", "delta_e_kcal_per_mol": 0.22}
{"conformer": "4", "shape": "C2-C3-C4-C5 -66°; C3-C4-C5-C6 -70°; C4-C5-C6-O7 71°; C5-C6-O8-H21 178°; C2-C3-C9-C10 173°", "delta_e_kcal_per_mol": 1.70}
{"conformer": "5", "shape": "C2-C3-C4-C5 60°; C3-C4-C5-C6 -178°; C4-C5-C6-O7 -1°; C5-C6-O8-H21 -180°; C2-C3-C9-C10 67°", "delta_e_kcal_per_mol": 1.75}

### N#C[C@@H](CCCO)C(F)F

{"conformer": "1", "shape": "C2-C3-C4-C5 -53°; C3-C4-C5-C6 -63°; C4-C5-C6-O7 67°; C5-C6-O7-H18 65°; C2-C3-C8-F9 175°", "delta_e_kcal_per_mol": 0.00}
{"conformer": "2", "shape": "C2-C3-C4-C5 -61°; C3-C4-C5-C6 -76°; C4-C5-C6-O7 64°; C5-C6-O7-H18 175°; C2-C3-C8-F9 174°", "delta_e_kcal_per_mol": 0.37}
{"conformer": "3", "shape": "C2-C3-C4-C5 -62°; C3-C4-C5-C6 -179°; C4-C5-C6-O7 62°; C5-C6-O7-H18 -179°; C2-C3-C8-F9 173°", "delta_e_kcal_per_mol": 0.61}
{"conformer": "4", "shape": "C2-C3-C4-C5 178°; C3-C4-C5-C6 61°; C4-C5-C6-O7 -72°; C5-C6-O7-H18 -175°; C2-C3-C8-F9 52°", "delta_e_kcal_per_mol": 0.95}
{"conformer": "5", "shape": "C2-C3-C4-C5 -82°; C3-C4-C5-C6 56°; C4-C5-C6-O7 -77°; C5-C6-O7-H18 154°; C2-C3-C8-F9 171°", "delta_e_kcal_per_mol": 1.04}